Computed reaction enthalpies from bond strengths (isolated molecules, 298.15 K, bond dissociation enthalpies in kJ/mol, ±2 kJ/mol)

CCc1ccccc1 + BrBr -> CCBr + Brc1ccccc1; broken C-C in CCc1ccccc1 427, Br-Br in BrBr 192; formed C-Br in CCBr 296, C-Br in Brc1ccccc1 343; ΔH 619 - 639 = -20 kJ/mol

CCc1ccco1 + ClCl -> Cl + CC(Cl)c1ccco1; broken H-C in CCc1ccco1 355, Cl-Cl in ClCl 242; formed H-Cl in Cl 431, C-Cl in CC(Cl)c1ccco1 287; ΔH 597 - 718 = -121 kJ/mol

CCc1ccncc1 + F -> Fc1ccncc1 + CC; broken C-C in CCc1ccncc1 428, F-H in F 570; formed C-F in Fc1ccncc1 528, C-H in CC 423; ΔH 998 - 951 = 47 kJ/mol

CN(C)CCBr + C -> CCCN(C)C + Br; broken C-Br in CN(C)CCBr 294, C-H in C 438; formed C-C in CCCN(C)C 373, Br-H in Br 365; ΔH 732 - 738 = -6 kJ/mol